Geometry (calculated, gas phase, Å, at the energy minimum)

35
C13H20N2
C -0.1358 0.8669 -0.4256
C 0.5680 0.5449 1.9184
H 1.9512 1.3763 -0.4141
H 1.7370 2.8159 -2.2695
H 2.5424 1.1563 -3.7538
C 0.3291 -0.5348 2.9800
H -2.7511 -2.1182 0.6361
C -1.6883 -1.8936 0.5720
H 0.0665 2.2940 -2.4458
H 0.9195 1.3199 -4.4509
H -0.5157 1.8646 -0.1577
H -1.3348 -3.4163 2.1929
C -1.3709 -0.5140 1.1882
H 1.2834 -1.1818 -1.1703
H 1.6239 0.7283 1.7271
N -0.0791 -0.0050 0.7316
H -0.8415 0.4342 -1.1391
N 1.1105 -0.2720 -3.0768
C -2.4318 0.4906 1.2397
H -1.3390 -2.0385 -0.4482
C 1.4671 1.0639 -3.5460
H 0.2370 -0.1032 3.9749
H -4.0668 2.0617 1.3226
H 2.7663 -0.3790 -1.7346
H 1.1523 -1.2487 2.9960
C -0.9625 -1.2140 2.5111
H 0.1375 -2.7802 1.4319
H 1.4852 -0.9976 -3.6727
C 1.2120 1.0031 -1.1226
C -0.8843 -2.5466 1.7214
C 1.0938 1.9421 -2.3483
C -3.2988 1.3299 1.2842
H -1.7564 -1.2172 3.2537
H 0.1058 1.4972 2.2215
C 1.6683 -0.3290 -1.7273

Structure: C#C[C@]12CC[C@H]1CCN2C[C@@H]1CCNC1

35
C13H20N2
C 1.5721 1.9052 0.2369
H -2.7610 0.7288 1.2334
H -2.8657 -0.0777 -0.3370
C -0.3801 -1.2493 0.5210
C 0.8834 -1.8738 1.1950
H -0.9876 0.4358 -1.6350
H 1.6214 1.2270 -2.9897
H -2.9869 -2.2028 0.6179
H -1.0358 1.8746 -0.6099
C -0.5681 0.8917 -0.7241
H -3.2749 -1.4068 2.1743
N -0.8874 0.1115 0.4569
H 1.2942 -1.2029 1.9471
H 1.0860 3.8979 -0.4683
H 0.3671 2.3736 -2.5325
H -0.2780 -3.7523 1.1678
C 1.2655 1.8598 -2.1797
H 3.1815 2.4413 -1.8528
C -1.1535 -1.7824 1.7076
C -0.1022 -2.9136 1.8372
H 1.3894 0.0784 -0.9352
N 2.2657 2.8753 -1.8400
C -2.5909 -1.4838 1.3322
C -0.6529 -1.9946 -0.7208
C -0.8749 -2.5346 -1.7778
C -2.3654 -0.0921 0.6366
H 0.8903 2.0307 1.0773
C 1.9443 3.2222 -0.4539
H 0.1240 -3.2702 2.8378
H -1.0677 -3.0260 -2.6993
C 0.9315 1.0683 -0.8896
H -0.8934 -1.0829 2.5061
H 1.6627 -2.2414 0.5328
H 2.7737 3.7468 0.0159
H 2.4735 1.4184 0.6117

Structure: C#C[C@]12CC[C@@H]1CCN2C[C@@H]1CCNC1